## Computed weakest bonds (gas phase, 298.15 K, ±0.5 kcal/mol)

{"molecule": "O=[N+]([O-])C1CCN([N+](=O)[O-])CC1", "weakest_bond": "N-N", "bond_dissociation_enthalpy_kcal_per_mol": 47.5}
{"molecule": "COOCc1ccc(Cl)cc1", "weakest_bond": "O-O", "bond_dissociation_enthalpy_kcal_per_mol": 39.1}
{"molecule": "OOCS", "weakest_bond": "O-O", "bond_dissociation_enthalpy_kcal_per_mol": 44.7}
{"molecule": "O=[N+]([O-])OCC(O)Cc1ccccc1", "weakest_bond": "N-O", "bond_dissociation_enthalpy_kcal_per_mol": 40.5}
{"molecule": "CCC(C)OOC", "weakest_bond": "O-O", "bond_dissociation_enthalpy_kcal_per_mol": 39.4}
{"molecule": "NCC1CN([N+](=O)[O-])CCO1", "weakest_bond": "N-N", "bond_dissociation_enthalpy_kcal_per_mol": 47.6}
{"molecule": "O=CCCOO", "weakest_bond": "O-O", "bond_dissociation_enthalpy_kcal_per_mol": 44.7}
{"molecule": "CC(=O)NCN(C)[N+](=O)[O-]", "weakest_bond": "N-N", "bond_dissociation_enthalpy_kcal_per_mol": 49.8}